## Isomers, calculated (isolated molecules, 298.15 K)

### C5H9OP (±0.3 kcal/mol)

isomer	enthalpy above the lowest of these (kcal/mol)
CP(C)CC=C=O	0.0
C=C[P@H]C[C@H]1CO1	30.8

### C12H10FNO (±0.2 kcal/mol)

isomer	enthalpy above the lowest of these (kcal/mol)
CC#CCC(=O)/N=C/c1ccc(F)cc1	0.0
CC#CCC(=O)/N=C\c1ccc(F)cc1	2.1

### C9H10O3S (±0.6 kcal/mol)

isomer	enthalpy above the lowest of these (kcal/mol)
CC(=O)Cc1ccc(CC(=O)O)s1	0.0
O=CC[C@H](Cc1cccs1)C(=O)O	4.8
O=C(O)[C@H](CS)Oc1ccccc1	7.2
COC(=O)c1ccc(CC(C)=O)s1	8.1
C[S@](=O)c1cccc(CC(=O)O)c1	12.5
CC(=O)c1cccc(S(C)(=O)=O)c1	15.0
CS(=O)(=O)Cc1cccc(C=O)c1	17.2
CS(=O)(=O)[C@H]1Cc2ccccc2O1	21.2
CO[C@H]1COC(=O)[C@@H]1c1cccs1	22.2
CSCOC(=O)/C=C/c1ccco1	31.7
C[S@](=O)[C@H](C=O)/C=C/c1ccco1	60.1
C#COC(=O)[C@]1(S)CC[C@@H]1C(C)=O	78.2

### C6H11BO4 (±0.2 kcal/mol)

isomer	enthalpy above the lowest of these (kcal/mol)
CC(=O)C/C=C/[C@H](O)B(O)O	0.0
CC(=O)C/C=C\[C@H](O)B(O)O	0.6

### C14H18N6O2S (±0.3 kcal/mol)

isomer	enthalpy above the lowest of these (kcal/mol)
Cc1cccc(C(=O)O[C@H]2CNCN[C@H]2CSc2nn[nH]n2)c1	0.0
Cc1cccc(C(=O)O[C@H]2CNCN[C@@H]2CSc2nn[nH]n2)c1	1.2

### C7H9NO (±0.19 kcal/mol)

isomer	enthalpy above the lowest of these (kcal/mol)
C#CC/C=N/CC(C)=O	0.0
C#CC/C=N\CC(C)=O	2.8

### C8H14O5S (±0.2 kcal/mol)

isomer	enthalpy above the lowest of these (kcal/mol)
COC(=O)[C@H]1CCC[C@H]1OS(C)(=O)=O	0.0
COC(=O)[C@H]1CCC[C@@H]1OS(C)(=O)=O	0.1

### C13H20N2O5 (±0.9 kcal/mol)

isomer	enthalpy above the lowest of these (kcal/mol)
NC(=O)[C@H]1[C@H](C(=O)O)CCC[C@@H]1C(=O)O[C@H]1CCNC1	0.0
C[C@]12C[C@]13CC[C@](O)([N+](=O)[O-])C[C@@H]3CCC[C@H]2[N+](=O)[O-]	160.8